## Calculated electron affinities of radicals (isolated molecules, 298.15 K, ±0.6 kcal/mol)

radical	anion	electron affinity (kcal/mol)
CC(C)(C)c1ccc2ccc(C[NH])nc2c1	CC(C)(C)c1ccc2ccc(C[NH-])nc2c1	28.4